## Vibrations, computed (isolated molecules, harmonic)

### C=C[C@H](C[C@H](C=C)B(O)O)N(C)C, C9H18BNO2

Harmonic vibrations (cm^-1): 21, 67, 89, 101, 153, 173, 221, 244, 255, 259, 271, 282, 301, 326, 337, 345, 353, 411, 420, 438, 449, 514, 548, 559, 613, 663, 717, 744, 813, 909, 943, 950, 952, 957, 982, 1008, 1012, 1029, 1030, 1050, 1065, 1102, 1114, 1129, 1139, 1169, 1217, 1227, 1246, 1257, 1272, 1285, 1312, 1321, 1324, 1338, 1366, 1385, 1442, 1461, 1468, 1472, 1489, 1496, 1498, 1510, 1514, 1682, 1690, 2977, 3026, 3029, 3042, 3049, 3086, 3124, 3135, 3139, 3142, 3150, 3157, 3159, 3170, 3228, 3237, 3882, 3905
Zero-point energy: 7.324 eV
Entropy at 298.15 K (vibrations below 60 cm^-1 counted as 60): 496.7 J/(mol K)
Rotational constants (GHz): 1.138, 0.604, 0.485

### C=C(/C=C\C)c1ccncc1, C10H11N

Harmonic vibrations (cm^-1): 43, 58, 119, 172, 187, 234, 291, 366, 388, 399, 452, 531, 579, 672, 685, 701, 763, 788, 800, 850, 889, 914, 930, 968, 984, 999, 1005, 1009, 1066, 1090, 1107, 1113, 1131, 1242, 1251, 1267, 1311, 1357, 1406, 1438, 1441, 1458, 1495, 1498, 1531, 1595, 1644, 1665, 1694, 3034, 3094, 3131, 3142, 3155, 3162, 3172, 3174, 3198, 3200, 3248
Zero-point energy: 4.977 eV
Entropy at 298.15 K (vibrations below 60 cm^-1 counted as 60): 415.4 J/(mol K)
Rotational constants (GHz): 2.746, 0.627, 0.545

### CC(=O)O[C@@H]1O[C@H]1CCO, C6H10O4

Harmonic vibrations (cm^-1): 49, 65, 86, 98, 132, 164, 233, 302, 344, 370, 460, 492, 553, 591, 613, 669, 828, 843, 924, 935, 964, 993, 1046, 1075, 1090, 1111, 1124, 1146, 1177, 1230, 1255, 1284, 1298, 1357, 1377, 1408, 1417, 1448, 1479, 1486, 1487, 1507, 1520, 1786, 3006, 3048, 3069, 3101, 3106, 3135, 3144, 3173, 3186, 3740
Zero-point energy: 4.434 eV
Entropy at 298.15 K (vibrations below 60 cm^-1 counted as 60): 428.4 J/(mol K)
Rotational constants (GHz): 2.059, 0.961, 0.707

### CSCC(=O)c1cccc(OC(C)=O)c1, C11H12O3S

Harmonic vibrations (cm^-1): 25, 38, 41, 59, 77, 87, 92, 137, 164, 168, 219, 271, 280, 320, 372, 394, 436, 484, 522, 535, 582, 599, 667, 690, 694, 729, 738, 793, 824, 871, 896, 906, 940, 952, 983, 1003, 1009, 1019, 1033, 1064, 1071, 1105, 1157, 1176, 1227, 1244, 1250, 1307, 1328, 1346, 1365, 1410, 1462, 1466, 1474, 1480, 1488, 1488, 1525, 1638, 1651, 1730, 1821, 3049, 3067, 3075, 3140, 3143, 3144, 3151, 3185, 3196, 3211, 3219, 3234
Zero-point energy: 5.687 eV
Entropy at 298.15 K (vibrations below 60 cm^-1 counted as 60): 534.3 J/(mol K)
Rotational constants (GHz): 0.776, 0.336, 0.260